Reaction thermochemistry (calculated, gas phase, 298.15 K, from a machine-learned potential, ±0.7 kcal/mol)

reaction,type,heat of reaction (kcal/mol),Gibbs energy of reaction (kcal/mol)
ClC1CCN(Cl)CC1 -> ClN1CC=CCC1 + Cl (hydrogen chloride),loss of hydrogen chloride,16.7,5.6
ClC1CCN(Cl)CC1 + ClCl (chlorine) -> ClN1CCC(Cl)(Cl)CC1 + Cl (hydrogen chloride),chlorination of a saturated carbon,-28.5,-27.7
ClC1CCN(Cl)CC1 + O (water) -> OC1CCN(Cl)CC1 + Cl (hydrogen chloride),exchange of chlorine for hydroxyl,5.5,5.8
ClC1CCN(Cl)CC1 + ClCl (chlorine) -> ClC1CCN(Cl)C(Cl)C1 + Cl (hydrogen chloride),chlorination of a saturated carbon,-32.1,-31.6
CC(=O)c1cnccc1Br + O[N+](=O)[O-] (nitric acid) -> CC(=O)c1cncc([N+](=O)[O-])c1Br + O (water),nitration of the aromatic ring with nitric acid,-20.7,-19.5
CC(=O)c1cnccc1Br + O[N+](=O)[O-] (nitric acid) -> CC(=O)c1cnc([N+](=O)[O-])cc1Br + O (water),nitration of the aromatic ring with nitric acid,-26.5,-25.2
CC(=O)c1cnccc1Br + Cl (hydrogen chloride) -> CC(=O)c1cnccc1Cl + Br (hydrogen bromide),exchange of bromine for chlorine,0.6,0.6
CC(=O)c1cnccc1Br + ClCl (chlorine) -> O=C(CCl)c1cnccc1Br + Cl (hydrogen chloride),chlorination of a saturated carbon,-24.7,-24.0
CC(=O)c1cnccc1Br + ClCl (chlorine) -> CC(=O)c1cnc(Cl)cc1Br + Cl (hydrogen chloride),chlorination of the aromatic ring,-29.9,-29.4
CC(=O)c1cnccc1Br + CO (methanol) -> COC(C)(O)c1cnccc1Br,addition of methanol to the carbonyl group,-9.5,4.0
CC(=O)c1cnccc1Br + ClCl (chlorine) -> CC(=O)c1c(Br)ccnc1Cl + Cl (hydrogen chloride),chlorination of the aromatic ring,-29.4,-29.2
CC(=O)c1cnccc1Br + CN (methylamine) -> CN=C(C)c1cnccc1Br + O (water),imine formation with methylamine,-2.8,-1.7
C#CC1CC(CC)CO1 + C (methane) -> C#C (acetylene) + CCC1COC(C)C1,exchange of groups with methane,3.4,3.0
C#CC1CC(CC)CO1 + ClCl (chlorine) -> C#CC1(Cl)CC(CC)CO1 + Cl (hydrogen chloride),chlorination of a saturated carbon,-32.2,-31.6
C#CC1CC(CC)CO1 + ClCl (chlorine) -> C#CC1CC(C(C)Cl)CO1 + Cl (hydrogen chloride),chlorination of a saturated carbon,-31.9,-31.1
C#CC1CC(CC)CO1 + [H][H] (hydrogen) -> C=CC1CC(CC)CO1,hydrogenation of the C#C bond to C=C,-42.7,-34.0
CSc1nc2ccc(N(C)C)cc2[nH]1 + O[N+](=O)[O-] (nitric acid) -> CSc1nc2ccc(N(C)C)c([N+](=O)[O-])c2[nH]1 + O (water),nitration of the aromatic ring with nitric acid,-28.5,-26.4
CSc1nc2ccc(N(C)C)cc2[nH]1 + ClCl (chlorine) -> CSc1nc2ccc(N(C)C)c(Cl)c2[nH]1 + Cl (hydrogen chloride),chlorination of the aromatic ring,-28.6,-27.8
CSc1nc2ccc(N(C)C)cc2[nH]1 + ClCl (chlorine) -> CSc1nc2c(Cl)cc(N(C)C)cc2[nH]1 + Cl (hydrogen chloride),chlorination of the aromatic ring,-28.8,-28.5
CSc1nc2ccc(N(C)C)cc2[nH]1 + O[N+](=O)[O-] (nitric acid) -> CSc1nc2c([N+](=O)[O-])cc(N(C)C)cc2[nH]1 + O (water),nitration of the aromatic ring with nitric acid,-27.5,-26.4
CSc1nc2ccc(N(C)C)cc2[nH]1 + ClCl (chlorine) -> CN(C)c1ccc2nc(SCCl)[nH]c2c1 + Cl (hydrogen chloride),chlorination of a saturated carbon,-25.5,-24.4
CSc1nc2ccc(N(C)C)cc2[nH]1 + OO (hydrogen peroxide) -> CN(C)c1ccc2nc(S(C)=O)[nH]c2c1 + O (water),oxidation of the sulfur atom with hydrogen peroxide,-49.2,-47.4
CSc1nc2ccc(N(C)C)cc2[nH]1 + ClCl (chlorine) -> CSc1nc2ccc(N(C)CCl)cc2[nH]1 + Cl (hydrogen chloride),chlorination of a saturated carbon,-33.7,-33.4
CSc1ccc(S(C)=O)s1 + O[N+](=O)[O-] (nitric acid) -> CSc1sc(S(C)=O)cc1[N+](=O)[O-] + O (water),nitration of the aromatic ring with nitric acid,-25.7,-23.8
CSc1ccc(S(C)=O)s1 + O[N+](=O)[O-] (nitric acid) -> CSc1cc([N+](=O)[O-])c(S(C)=O)s1 + O (water),nitration of the aromatic ring with nitric acid,-28.4,-26.5
CSc1ccc(S(C)=O)s1 + ClCl (chlorine) -> CSc1sc(S(C)=O)cc1Cl + Cl (hydrogen chloride),chlorination of the aromatic ring,-27.5,-26.8
CSc1ccc(S(C)=O)s1 + ClCl (chlorine) -> CSc1cc(Cl)c(S(C)=O)s1 + Cl (hydrogen chloride),chlorination of the aromatic ring,-27.5,-27.0
CSc1ccc(S(C)=O)s1 + ClCl (chlorine) -> CSc1ccc(S(=O)CCl)s1 + Cl (hydrogen chloride),chlorination of a saturated carbon,-24.9,-24.2
CSc1ccc(S(C)=O)s1 + ClCl (chlorine) -> CS(=O)c1ccc(SCCl)s1 + Cl (hydrogen chloride),chlorination of a saturated carbon,-26.7,-25.7
CSc1ccc(S(C)=O)s1 + OO (hydrogen peroxide) -> CS(=O)c1ccc(S(C)=O)s1 + O (water),oxidation of the sulfur atom with hydrogen peroxide,-48.5,-46.8
NCNC(N)=S + ClCl (chlorine) -> NC(=S)NC(N)Cl + Cl (hydrogen chloride),chlorination of a saturated carbon,-32.4,-31.8
Cc1cc[nH]c(=O)c1 + O[N+](=O)[O-] (nitric acid) -> Cc1cc(=O)[nH]cc1[N+](=O)[O-] + O (water),nitration of the aromatic ring with nitric acid,-26.9,-25.1
Cc1cc[nH]c(=O)c1 + ClCl (chlorine) -> Cc1cc(=O)[nH]cc1Cl + Cl (hydrogen chloride),chlorination of the aromatic ring,-26.7,-26.0
Cc1cc[nH]c(=O)c1 + ClCl (chlorine) -> Cc1cc(Cl)[nH]c(=O)c1 + Cl (hydrogen chloride),chlorination of the aromatic ring,-28.0,-27.5
Cc1cc[nH]c(=O)c1 + O[N+](=O)[O-] (nitric acid) -> Cc1cc[nH]c(=O)c1[N+](=O)[O-] + O (water),nitration of the aromatic ring with nitric acid,-23.2,-22.6
Cc1cc[nH]c(=O)c1 + ClCl (chlorine) -> O=c1cc(CCl)cc[nH]1 + Cl (hydrogen chloride),chlorination of a saturated carbon,-25.9,-25.4
CC1CCCC(C2CC2)C1 + [H][H] (hydrogen) -> CC1CCCC(C(C)C)C1,opening of the three-membered ring with hydrogen,-35.4,-27.4
CC1CCCC(C2CC2)C1 + ClCl (chlorine) -> ClCC1CCCC(C2CC2)C1 + Cl (hydrogen chloride),chlorination of a saturated carbon,-29.0,-28.5
CC1CCCC(C2CC2)C1 + [H][H] (hydrogen) -> CCCC1CCCC(C)C1,opening of the three-membered ring with hydrogen,-35.2,-27.6
CC1CCCC(C2CC2)C1 + ClCl (chlorine) -> CC1CCC(Cl)C(C2CC2)C1 + Cl (hydrogen chloride),chlorination of a saturated carbon,-32.1,-31.3